**Calculated geometry (gas phase, Å, at the energy minimum)**

27
C13H9NO4
C 1.0074 1.9181 -2.2187
C 1.1173 0.0510 -0.1682
C 0.2164 1.1202 -0.1118
H 0.6740 -1.5006 2.9294
C 1.9610 -0.0575 -1.2848
H -3.9828 -2.0863 0.5699
N 0.9486 2.9020 -3.2999
H -0.4576 1.2197 0.7260
O 1.7260 2.7656 -4.2341
C 0.1589 2.0566 -1.1341
C -3.2520 -1.1678 2.3952
C 0.3001 -0.8263 2.1567
O -2.0178 -0.8037 2.8446
C -3.1649 -1.7172 1.1620
C 2.0186 -1.9369 0.8564
O 0.1258 3.8018 -3.2048
H -4.0704 -0.9684 3.0611
C 1.1704 -0.9227 0.9269
C 1.9122 0.8690 -2.3098
H 0.3736 0.1812 2.5735
C -1.1293 -1.1369 1.8676
H -0.5334 2.8828 -1.0995
C -1.7736 -1.6968 0.8146
H 2.5574 0.7930 -3.1705
H 2.6663 -0.8761 -1.3543
H -1.3172 -2.0413 -0.0965
O 2.7651 -2.8224 0.8029

Structure: O=C=C(Cc1ccco1)c1ccc([N+](=O)[O-])cc1